## Bond lengths and angles (calculated, gas phase, atoms numbered as in the SMILES, hydrogens last)

### ClC/C=C/[C@H]1C[C@@H]1c1cccs1

bond	length (Å)
Cl1-C2	1.798
C2-C3	1.486
C3=C4	1.334
C4-C5	1.477
C5-C6	1.498
C6-C7	1.502
C7-C8	1.476
C8:C9	1.368
C9:C10	1.424
C10:C11	1.364
C11:S12	1.713
C7-C5	1.523
S12:C8	1.724

angle	value (degrees)
Cl1-C2-C3	110.7
C2-C3-C4	122.5
C3-C4-C5	125.8
C4-C5-C6	122.5
C4-C5-C7	119.4
C6-C5-C7	59.6
C5-C6-C7	61.0
C6-C7-C8	120.2
C6-C7-C5	59.4
C8-C7-C5	119.8
C7-C8-C9	129.2
C7-C8-S12	120.2
C9-C8-S12	110.6
C8-C9-C10	113.1

### ClC/C=C\[C@H]1C[C@H]1c1cccs1

bond	length (Å)
Cl1-C2	1.802
C2-C3	1.486
C3=C4	1.338
C4-C5	1.470
C5-C6	1.510
C6-C7	1.496
C7-C8	1.477
C8:C9	1.368
C9:C10	1.423
C10:C11	1.364
C11:S12	1.712
C7-C5	1.526
S12:C8	1.723

angle	value (degrees)
Cl1-C2-C3	110.7
C2-C3-C4	125.6
C3-C4-C5	126.9
C4-C5-C6	118.4
C4-C5-C7	119.4
C6-C5-C7	59.0
C5-C6-C7	61.0
C6-C7-C8	120.2
C6-C7-C5	59.9
C8-C7-C5	120.7
C7-C8-C9	129.1
C7-C8-S12	120.3
C9-C8-S12	110.6
C8-C9-C10	113.1

### ClC/C=C\[C@H]1C[C@@H]1c1cccs1

bond	length (Å)
Cl1-C2	1.802
C2-C3	1.486
C3=C4	1.338
C4-C5	1.469
C5-C6	1.509
C6-C7	1.496
C7-C8	1.476
C8:C9	1.368
C9:C10	1.423
C10:C11	1.364
C11:S12	1.713
C7-C5	1.521
S12:C8	1.724

angle	value (degrees)
Cl1-C2-C3	110.8
C2-C3-C4	125.1
C3-C4-C5	126.9
C4-C5-C6	119.0
C4-C5-C7	118.7
C6-C5-C7	59.2
C5-C6-C7	60.8
C6-C7-C8	120.0
C6-C7-C5	60.0
C8-C7-C5	119.1
C7-C8-C9	129.0
C7-C8-S12	120.4
C9-C8-S12	110.6
C8-C9-C10	113.1